Conformers, calculated (isolated molecules, atoms numbered as in the SMILES, hydrogens last, from a machine-learned potential, ±0.4 kJ/mol)

O=C(/C=C\CO)OCB(O)O

conformer: shape, relative energy (kJ/mol)
1: O1-C2-C3-C4 1°; C3-C4-C5-O6 179°; C4-C5-O6-H16 -180°; O1-C2-O7-C8 -5°; C2-O7-C8-B9 74°; hydrogen bond O11-H···O1 1.89 Å, 0.00
2: O1-C2-C3-C4 0°; C3-C4-C5-O6 -180°; C4-C5-O6-H16 179°; O1-C2-O7-C8 0°; C2-O7-C8-B9 -176°, 2.17
3: O1-C2-C3-C4 -5°; C3-C4-C5-O6 -167°; C4-C5-O6-H16 79°; O1-C2-O7-C8 -2°; C2-O7-C8-B9 72°, 8.48

O=C(/C=C/CO)OCBr

1: O1-C2-C3-C4 -2°; C3-C4-C5-O6 -4°; C4-C5-O6-H14 -68°; O1-C2-O7-C8 0°; C2-O7-C8-Br9 -179°, 0.00
2: O1-C2-C3-C4 0°; C3-C4-C5-O6 0°; C4-C5-O6-H14 -179°; O1-C2-O7-C8 0°; C2-O7-C8-Br9 -180°, 0.13
3: O1-C2-C3-C4 -178°; C3-C4-C5-O6 4°; C4-C5-O6-H14 69°; O1-C2-O7-C8 0°; C2-O7-C8-Br9 -178°, 1.54
4: O1-C2-C3-C4 -180°; C3-C4-C5-O6 0°; C4-C5-O6-H14 179°; O1-C2-O7-C8 0°; C2-O7-C8-Br9 180°, 1.79
5: O1-C2-C3-C4 0°; C3-C4-C5-O6 -124°; C4-C5-O6-H14 60°; O1-C2-O7-C8 0°; C2-O7-C8-Br9 -180°, 3.13

O=C(/C=C/CO)OCO

1: O1-C2-C3-C4 2°; C3-C4-C5-O6 4°; C4-C5-O6-H14 68°; O1-C2-O7-C8 1°; C2-O7-C8-O9 -67°; hydrogen bond O9-H···O1 2.19 Å, 0.00
2: O1-C2-C3-C4 1°; C3-C4-C5-O6 0°; C4-C5-O6-H14 180°; O1-C2-O7-C8 -2°; C2-O7-C8-O9 68°; hydrogen bond O9-H···O1 2.19 Å, 0.16
3: O1-C2-C3-C4 -176°; C3-C4-C5-O6 4°; C4-C5-O6-H14 67°; O1-C2-O7-C8 -1°; C2-O7-C8-O9 68°; hydrogen bond O9-H···O1 2.21 Å, 2.07
4: O1-C2-C3-C4 -3°; C3-C4-C5-O6 131°; C4-C5-O6-H14 172°; O1-C2-O7-C8 -1°; C2-O7-C8-O9 67°; hydrogen bond O9-H···O1 2.19 Å, 6.61
5: O1-C2-C3-C4 177°; C3-C4-C5-O6 131°; C4-C5-O6-H14 171°; O1-C2-O7-C8 -3°; C2-O7-C8-O9 68°; hydrogen bond O9-H···O1 2.19 Å, 7.53

O=C(/C=C\CO)OCO

1: O1-C2-C3-C4 -11°; C3-C4-C5-O6 66°; C4-C5-O6-H14 -71°; O1-C2-O7-C8 -3°; C2-O7-C8-O9 68°; hydrogen bond O6-H···O1 1.96 Å; hydrogen bond O9-H···O1 2.22 Å, 0.00
2: O1-C2-C3-C4 -5°; C3-C4-C5-O6 -167°; C4-C5-O6-H14 77°; O1-C2-O7-C8 -2°; C2-O7-C8-O9 68°; hydrogen bond O9-H···O1 2.21 Å, 5.77
3: O1-C2-C3-C4 176°; C3-C4-C5-O6 -177°; C4-C5-O6-H14 180°; O1-C2-O7-C8 2°; C2-O7-C8-O9 -68°; hydrogen bond O9-H···O1 2.20 Å, 9.33
4: O1-C2-C3-C4 167°; C3-C4-C5-O6 78°; C4-C5-O6-H14 -68°; O1-C2-O7-C8 -3°; C2-O7-C8-O9 69°; hydrogen bond O9-H···O1 2.22 Å, 9.91
5: O1-C2-C3-C4 160°; C3-C4-C5-O6 80°; C4-C5-O6-H14 -68°; O1-C2-O7-C8 -1°; C2-O7-C8-O9 -68°; hydrogen bond O9-H···O1 2.22 Å, 10.25